Conformers (calculated, gas phase, atoms numbered as in the SMILES, hydrogens last, machine-learned potential, ±0.4 kJ/mol):

**C#CCC(=O)N(C)C[N+](=O)[O-]**

conformer: shape, ΔE (kJ/mol)
- 1: C2-C3-C4-O5 113°; C3-C4-N6-C7 -13°; C4-N6-C8-N9 83°; N6-C8-N9-O10 -1°, 0.00
- 2: C2-C3-C4-O5 -118°; C3-C4-N6-C7 174°; C4-N6-C8-N9 81°; N6-C8-N9-O10 162°, 0.87
- 3: C2-C3-C4-O5 112°; C3-C4-N6-C7 13°; C4-N6-C8-N9 -84°; N6-C8-N9-O10 2°, 2.67
- 4: C2-C3-C4-O5 -2°; C3-C4-N6-C7 14°; C4-N6-C8-N9 -81°; N6-C8-N9-O10 0°, 7.59

**C#CCC(=O)N(C)Cc1ccncc1**

- 1: C2-C3-C4-O5 110°; C3-C4-N6-C7 7°; C4-N6-C8-C9 -100°; N6-C8-C9-C10 43°, 0.00
- 2: C2-C3-C4-O5 108°; C3-C4-N6-C7 9°; C4-N6-C8-C9 -97°; N6-C8-C9-C10 62°, 0.09
- 3: C2-C3-C4-O5 119°; C3-C4-N6-C7 -6°; C4-N6-C8-C9 101°; N6-C8-C9-C10 -62°, 0.73
- 4: C2-C3-C4-O5 119°; C3-C4-N6-C7 -177°; C4-N6-C8-C9 117°; N6-C8-C9-C10 151°, 2.26